**Conformers of O=C(O)C[C@H]1C[C@@H]2CCC[C@H]1C2 (computed, isolated molecules, atoms numbered as in the SMILES, hydrogens last, ±0.4 kJ/mol)**

conformer	shape	ΔE (kJ/mol)
1	O1-C2-O3-H13 1°; O1-C2-C4-C5 10°; C2-C4-C5-C6 64°; C6 on C7 axial; C5 on C11 axial	0.00
2	O1-C2-O3-H13 0°; O1-C2-C4-C5 108°; C2-C4-C5-C6 177°; C6 on C7 axial; C5 on C11 axial	1.51
3	O1-C2-O3-H13 0°; O1-C2-C4-C5 84°; C2-C4-C5-C6 -63°; C6 on C7 axial; C5 on C11 axial	5.30
4	O1-C2-O3-H13 180°; O1-C2-C4-C5 -5°; C2-C4-C5-C6 171°; C6 on C7 axial; C5 on C11 axial	18.92
5	O1-C2-O3-H13 179°; O1-C2-C4-C5 -110°; C2-C4-C5-C6 59°; C6 on C7 axial; C5 on C11 axial	22.30